# Heats of reaction (computed, gas phase, 298.15 K, machine-learned potential, ±3 kJ/mol)

| reaction | type | ΔH (kJ/mol) | ΔG (kJ/mol) |
| --- | --- | --- | --- |
| CN(C)CNC(=O)C(N)N + chlorine (ClCl) ⇌ CN(C)CNC(=O)C(N)(N)Cl + hydrogen chloride (Cl) | chlorination of a saturated carbon | -138.8 | -135.9 |
| CN(C)CNC(=O)C(N)N + methane (C) ⇌ CC(N)N + CN(C)CNC=O | exchange of groups with methane | 47.5 | 36.0 |
| CN(C)CNC(=O)C(N)N + chlorine (ClCl) ⇌ CN(CCl)CNC(=O)C(N)N + hydrogen chloride (Cl) | chlorination of a saturated carbon | -137.7 | -136.2 |
| CN(C)CNC(=O)C(N)N + methane (C) ⇌ CC(=O)NCN(C)C + NCN | exchange of groups with methane | 35.3 | 22.8 |
| CN(C)c1c(S)cccc1[N+](=O)[O-] + chlorine (ClCl) ⇌ CN(CCl)c1c(S)cccc1[N+](=O)[O-] + hydrogen chloride (Cl) | chlorination of a saturated carbon | -128.0 | -126.8 |
| CN(C)c1c(S)cccc1[N+](=O)[O-] + nitric acid (O[N+](=O)[O-]) ⇌ CN(C)c1c([N+](=O)[O-])ccc([N+](=O)[O-])c1S + water (O) | nitration of the aromatic ring with nitric acid | -107.3 | -99.3 |
| CN(C)c1c(S)cccc1[N+](=O)[O-] + chlorine (ClCl) ⇌ CN(C)c1c(S)cc(Cl)cc1[N+](=O)[O-] + hydrogen chloride (Cl) | chlorination of the aromatic ring | -116.4 | -114.4 |
| CN(C)c1c(S)cccc1[N+](=O)[O-] + chlorine (ClCl) ⇌ CN(C)c1c(S)ccc(Cl)c1[N+](=O)[O-] + hydrogen chloride (Cl) | chlorination of the aromatic ring | -105.2 | -102.7 |
| CC(C)c1cc(C=O)on1 + hydroxylamine (NO) ⇌ CC(C)c1cc(C=NO)on1 + water (O) | oxime formation | -63.0 | -55.7 |
| CC(C)c1cc(C=O)on1 + nitric acid (O[N+](=O)[O-]) ⇌ CC(C)c1noc(C=O)c1[N+](=O)[O-] + water (O) | nitration of the aromatic ring with nitric acid | -86.6 | -79.6 |
| CC(C)c1cc(C=O)on1 + hydrogen ([H][H]) ⇌ CC(C)c1cc(CO)on1 | hydrogenation of the C=O bond | -71.5 | -37.7 |
| CC(C)c1cc(C=O)on1 + chlorine (ClCl) ⇌ CC(CCl)c1cc(C=O)on1 + hydrogen chloride (Cl) | chlorination of a saturated carbon | -116.0 | -112.9 |